Conformers (calculated, gas phase, atoms numbered as in the SMILES, hydrogens last, from a machine-learned potential, ±0.1 kcal/mol):

**NC/C=N/CO**

| conformer | shape | ΔE (kcal/mol) |
| --- | --- | --- |
| 1 | H7-N1-C2-C3 -54°; N1-C2-C3-N4 2°; C3-N4-C5-O6 128°; N4-C5-O6-H14 49° | 0.00 |
| 2 | H7-N1-C2-C3 -57°; N1-C2-C3-N4 0°; C3-N4-C5-O6 1°; N4-C5-O6-H14 178° | 0.29 |

**NC/C=N/Cc1ccccc1**

| conformer | shape | ΔE (kcal/mol) |
| --- | --- | --- |
| 1 | H12-N1-C2-C3 -57°; N1-C2-C3-N4 -1°; C3-N4-C5-C6 -120°; N4-C5-C6-C7 -53° | 0.00 |
| 2 | H12-N1-C2-C3 -56°; N1-C2-C3-N4 0°; C3-N4-C5-C6 121°; N4-C5-C6-C7 -136° | 0.01 |
| 3 | H12-N1-C2-C3 55°; N1-C2-C3-N4 0°; C3-N4-C5-C6 119°; N4-C5-C6-C7 -116° | 0.03 |
| 4 | H12-N1-C2-C3 170°; N1-C2-C3-N4 120°; C3-N4-C5-C6 -127°; N4-C5-C6-C7 -43° | 1.05 |